# Electron affinities of radicals, computed (isolated molecules, 298.15 K, machine-learned potential, ±0.5 kcal/mol)

radical: anion, electron affinity (kcal/mol)
C=C[C](C=O)C(=C)C: C=C[C-](C=O)C(=C)C, 46.1
C=C[C](C=C)C=O: C=C[C-](C=C)C=O, 49.0
C=C[C](C#N)C=O: C=C[C-](C#N)C=O, 66.0
C=C[C](C=O)C(=O)O: C=C[C-](C=O)C(=O)O, 71.5
C=CC(C=O)C([O])=O: C=CC(C=O)C(=O)[O-], 93.3